## Computed bond dissociation enthalpies (isolated molecules, 298.15 K, ±0.5 kcal/mol)

### CCCC(C)CBr

bond: radicals formed | bond dissociation enthalpy (kcal/mol)
- C-C: [CH3] + [CH2]CC(C)CBr | 89.3
- C-C: [CH2]C + [CH2]C(C)CBr | 88.8
- C-C: [CH2]CC + C[CH]CBr | 84.7
- C-C: CCC[CH]CBr + [CH3] | 85.5
- C-C: C[CH]CCC + [CH2]Br | 88.9
- C-Br: [CH2]C(C)CCC + [Br] | 72.2
- C-H: [CH2]CCC(C)CBr + [H] | 101.2
- C-H: C[CH]CC(C)CBr + [H] | 98.4
- C-H: CC[CH]C(C)CBr + [H] | 99.2
- C-H: CCC[C](C)CBr + [H] | 92.6
- C-H: [CH2]C(CBr)CCC + [H] | 102.3
- C-H: CCCC(C)[CH]Br + [H] | 98.8

### CCCC(C)CC(C)(C)C

- C-C: [CH3] + [CH2]CC(C)CC(C)(C)C | 88.9
- C-C: [CH2]C + [CH2]C(C)CC(C)(C)C | 88.0
- C-C: [CH2]CC + C[CH]CC(C)(C)C | 84.9
- C-C: CCC[CH]CC(C)(C)C + [CH3] | 85.5
- C-C: C[CH]CCC + [CH2]C(C)(C)C | 85.2
- C-C: [CH2]C(C)CCC + C[C](C)C | 84.0
- C-C: CCCC(C)C[C](C)C + [CH3] | 85.2
- C-H: [CH2]CCC(C)CC(C)(C)C + [H] | 101.1
- C-H: C[CH]CC(C)CC(C)(C)C + [H] | 98.5
- C-H: CC[CH]C(C)CC(C)(C)C + [H] | 98.0
- C-H: CCC[C](C)CC(C)(C)C + [H] | 94.9
- C-H: [CH2]C(CCC)CC(C)(C)C + [H] | 101.1
- C-H: CCCC(C)[CH]C(C)(C)C + [H] | 97.1
- C-H: [CH2]C(C)(C)CC(C)CCC + [H] | 101.7

### CCCC(C)CC(C)=O

- C-C: [CH3] + [CH2]CC(C)CC(C)=O | 88.5
- C-C: [CH2]C + [CH2]C(C)CC(C)=O | 88.1
- C-C: [CH2]CC + C[CH]CC(C)=O | 87.3
- C-C: CCC[CH]CC(C)=O + [CH3] | 88.1
- C-C: C[CH]CCC + [CH2]C(C)=O | 82.2
- C-C: [CH2]C(C)CCC + C[C]=O | 83.7
- C-C: CCCC(C)C[C]=O + [CH3] | 84.2
- C-H: [CH2]CCC(C)CC(C)=O + [H] | 101.0
- C-H: C[CH]CC(C)CC(C)=O + [H] | 97.9
- C-H: CC[CH]C(C)CC(C)=O + [H] | 98.8
- C-H: CCC[C](C)CC(C)=O + [H] | 96.6
- C-H: [CH2]C(CCC)CC(C)=O + [H] | 101.3
- C-H: CCCC(C)[CH]C(C)=O + [H] | 91.5
- C-H: [CH2]C(=O)CC(C)CCC + [H] | 97.1

### CCCC(C)CC(C)C

- C-C: [CH3] + [CH2]CC(C)CC(C)C | 88.7
- C-C: [CH2]C + [CH2]C(C)CC(C)C | 88.1
- C-C: [CH2]CC + C[CH]CC(C)C | 86.3
- C-C: CCC[CH]CC(C)C + [CH3] | 87.4
- C-C: C[CH]CCC + [CH2]C(C)C | 86.6
- C-C: [CH2]C(C)CCC + C[CH]C | 86.8
- C-C: C[CH]CC(C)CCC + [CH3] | 87.6
- C-H: [CH2]CCC(C)CC(C)C + [H] | 101.2
- C-H: C[CH]CC(C)CC(C)C + [H] | 98.0
- C-H: CC[CH]C(C)CC(C)C + [H] | 98.8
- C-H: CCC[C](C)CC(C)C + [H] | 96.3
- C-H: [CH2]C(CCC)CC(C)C + [H] | 101.6
- C-H: CCCC(C)[CH]C(C)C + [H] | 98.7
- C-H: CCCC(C)C[C](C)C + [H] | 96.5
- C-H: [CH2]C(C)CC(C)CCC + [H] | 101.7

### CCCC(C)CC(N)=O

- C-C: [CH3] + [CH2]CC(C)CC(N)=O | 88.7
- C-C: [CH2]C + [CH2]C(C)CC(N)=O | 88.5
- C-C: [CH2]CC + C[CH]CC(N)=O | 87.4
- C-C: CCC[CH]CC(N)=O + [CH3] | 88.6
- C-C: C[CH]CCC + [CH2]C(N)=O | 84.7
- C-C: [CH2]C(C)CCC + N[C]=O | 87.7
- C-N: CCCC(C)C[C]=O + [NH2] | 98.5
- C-H: [CH2]CCC(C)CC(N)=O + [H] | 101.6
- C-H: C[CH]CC(C)CC(N)=O + [H] | 98.0
- C-H: CC[CH]C(C)CC(N)=O + [H] | 99.3
- C-H: CCC[C](C)CC(N)=O + [H] | 97.2
- C-H: [CH2]C(CCC)CC(N)=O + [H] | 101.4
- C-H: CCCC(C)[CH]C(N)=O + [H] | 94.2
- N-H: CCCC(C)CC([NH])=O + [H] | 112.1

### CCCC(C)CCC

- C-C: [CH3] + [CH2]CC(C)CCC | 88.6
- C-C: [CH2]C + [CH2]C(C)CCC | 87.9
- C-C: [CH2]CC + C[CH]CCC | 86.5
- C-C: CCC[CH]CCC + [CH3] | 87.3
- C-H: [CH2]CCC(C)CCC + [H] | 101.3
- C-H: C[CH]CC(C)CCC + [H] | 98.1
- C-H: CC[CH]C(C)CCC + [H] | 98.7
- C-H: CCC[C](C)CCC + [H] | 96.5
- C-H: [CH2]C(CCC)CCC + [H] | 101.4

### CCCC(C)CCO

- C-C: [CH3] + [CH2]CC(C)CCO | 88.6
- C-C: [CH2]C + [CH2]C(C)CCO | 87.6
- C-C: [CH2]CC + C[CH]CCO | 86.4
- C-C: CCC[CH]CCO + [CH3] | 87.3
- C-C: C[CH]CCC + [CH2]CO | 86.9
- C-C: [CH2]C(C)CCC + [CH2]O | 85.7
- C-O: [CH2]CC(C)CCC + [OH] | 93.4
- C-H: [CH2]CCC(C)CCO + [H] | 101.7
- C-H: C[CH]CC(C)CCO + [H] | 98.0
- C-H: CC[CH]C(C)CCO + [H] | 98.2
- C-H: CCC[C](C)CCO + [H] | 95.8
- C-H: [CH2]C(CCC)CCO + [H] | 101.1
- C-H: CCCC(C)[CH]CO + [H] | 99.3
- C-H: CCCC(C)C[CH]O + [H] | 94.3
- O-H: CCCC(C)CC[O] + [H] | 104.6

### CCCC(C)CCl

- C-C: [CH3] + [CH2]CC(C)CCl | 89.1
- C-C: [CH2]C + [CH2]C(C)CCl | 88.7
- C-C: [CH2]CC + C[CH]CCl | 86.6
- C-C: CCC[CH]CCl + [CH3] | 87.7
- C-C: C[CH]CCC + [CH2]Cl | 87.5
- C-Cl: [CH2]C(C)CCC + [Cl] | 85.7
- C-H: [CH2]CCC(C)CCl + [H] | 101.6
- C-H: C[CH]CC(C)CCl + [H] | 98.5
- C-H: CC[CH]C(C)CCl + [H] | 99.1
- C-H: CCC[C](C)CCl + [H] | 95.1
- C-H: [CH2]C(CCl)CCC + [H] | 101.8
- C-H: CCCC(C)[CH]Cl + [H] | 97.7